**Geometry and vibrations, calculated (gas phase, Å, at the energy minimum)**

**Cc1c(C(=O)Oc2ccccc2)nnc2c1[C@@H]1CC[C@H]21, C16H14N2O2**

34
Cc1c(C(=O)Oc2ccccc2)nnc2c1[C@@H]1CC[C@H]21
C -1.82 0.70 -1.53
H -1.07 1.03 -2.26
H -2.70 0.34 -2.06
H -4.34 -4.03 1.51
H -3.34 -2.82 2.32
H -2.08 1.58 -0.95
H 4.36 4.00 -1.88
C -1.39 -2.52 0.44
C 3.80 1.78 1.24
C -2.56 -3.47 0.32
N -0.25 -2.44 1.09
C 4.97 3.58 0.14
O 0.41 1.95 -0.29
N 0.44 -1.32 0.84
C -0.04 -0.36 0.04
C -1.94 -1.56 -0.41
H -3.50 -2.59 -1.67
C -1.29 -0.38 -0.65
C 3.04 1.61 0.09
H 2.63 2.22 -1.92
C 4.77 2.78 1.26
H -2.37 -4.50 0.04
C 4.21 3.38 -1.01
C 0.83 0.85 -0.07
H 5.73 4.35 0.15
C 3.23 2.39 -1.04
H 5.37 2.92 2.14
H -5.30 -2.40 0.05
C -4.31 -2.12 0.41
C -3.20 -2.38 -0.65
H 3.62 1.14 2.09
H -4.35 -1.10 0.79
O 2.13 0.55 0.09
C -3.69 -3.18 1.35

Frequencies (harmonic, cm-1): 15, 25, 41, 58, 90, 92, 128, 150, 173, 206, 213, 246, 288, 319, 370, 406, 417, 450, 492, 510, 519, 543, 565, 622, 632, 663, 676, 700, 745, 757, 761, 799, 805, 814, 841, 844, 848, 878, 932, 935, 963, 982, 983, 1002, 1019, 1022, 1042, 1047, 1056, 1077, 1094, 1095, 1100, 1127, 1157, 1172, 1183, 1196, 1229, 1234, 1237, 1254, 1272, 1278, 1287, 1322, 1330, 1348, 1392, 1418, 1433, 1481, 1483, 1488, 1491, 1502, 1530, 1600, 1644, 1649, 1651, 1784, 3053, 3076, 3084, 3124, 3132, 3133, 3136, 3139, 3148, 3187, 3196, 3207, 3214, 3219
Zero-point energy: 167.6 kcal/mol
Entropy at 298.15 K (vibrations below 60 cm^-1 counted as 60): 547.3 J/(mol K)
Rotational constants (GHz): 1.214, 0.151, 0.140

**CP(C)Cc1cccc([C@@H]2CO2)c1, C11H15OP**

28
CP(C)Cc1cccc([C@@H]2CO2)c1
H -2.35 1.06 0.33
H 2.40 0.23 1.90
H 3.46 -0.98 2.80
H -0.20 3.48 0.75
H 0.45 1.10 -2.50
C -0.37 -0.31 -1.12
C -2.56 1.90 -0.32
C -1.43 -1.19 -0.92
O 3.39 -1.20 0.69
C 0.83 -0.55 -0.44
C 0.95 -1.62 0.44
H 2.38 -2.85 1.54
H -2.36 -1.03 -1.45
C -1.31 -2.27 -0.06
C 2.21 -1.84 1.19
H -1.21 0.66 -2.83
H -0.02 -3.34 1.28
C -0.50 0.87 -2.03
H -2.14 -2.95 0.07
C 2.86 -0.75 1.93
C -0.12 -2.49 0.62
H 1.68 0.10 -0.60
H -3.35 1.62 -1.02
C 0.10 2.62 0.15
H -2.92 2.74 0.28
P -1.08 2.47 -1.25
H 0.11 1.73 0.79
H 1.10 2.80 -0.22

Frequencies (harmonic, cm-1): 33, 57, 63, 94, 150, 156, 206, 213, 244, 246, 261, 321, 339, 357, 408, 461, 545, 582, 618, 667, 710, 723, 725, 738, 767, 809, 835, 861, 873, 911, 914, 923, 930, 960, 970, 992, 1016, 1026, 1101, 1106, 1152, 1161, 1174, 1184, 1187, 1233, 1268, 1282, 1314, 1326, 1328, 1345, 1429, 1458, 1464, 1469, 1478, 1480, 1481, 1519, 1533, 1637, 1656, 3025, 3027, 3042, 3094, 3103, 3114, 3117, 3121, 3121, 3137, 3171, 3178, 3179, 3200, 3202
Zero-point energy: 146.3 kcal/mol
Entropy at 298.15 K (vibrations below 60 cm^-1 counted as 60): 484.7 J/(mol K)
Rotational constants (GHz): 1.091, 0.459, 0.368